Enthalpies of isomers (computed, isolated molecules, 298.15 K, ±0.01 eV)

C10H9F3N2O2

isomer	relative enthalpy (eV)
Nc1ccc(CC(=O)/N=C/OC(F)(F)F)cc1	0.000
Nc1ccc(CC(=O)/N=C\OC(F)(F)F)cc1	0.012

C7H12N2

isomer	relative enthalpy (eV)
C[C@H]1CCC[C@@H]1C=[N+]=[N-]	0.000
C[C@H]1CCC[C@H]1C=[N+]=[N-]	0.039